Calculated electron affinities of radicals (gas phase, 298.15 K, machine-learned potential, ±0.5 kcal/mol)

| radical | anion | electron affinity (kcal/mol) |
| --- | --- | --- |
| [CH2]C(=O)N1CCC(SC)CC1 | [CH2-]C(=O)N1CCC(SC)CC1 | 40.3 |
| CSC1CCN(C([NH])=O)CC1 | CSC1CCN(C([NH-])=O)CC1 | 63.2 |
| CSC1CCN(C[O])CC1 | CSC1CCN(C[O-])CC1 | 51.3 |